Reaction energies (computed, isolated molecules, 298.15 K, from a machine-learned potential, ±0.6 kcal/mol)

{"reaction": "C[SiH2]c1cccs1 + ClCl ⇌ C[SiH2]c1cc(Cl)cs1 + Cl", "type": "chlorination of the aromatic ring", "reaction_enthalpy_kcal_per_mol": -27.5, "gibbs_energy_of_reaction_kcal_per_mol": -27.1}